# Proton affinities of CC(=O)C(=O)C=O, calculated (isolated molecules, 298.15 K, ±0.019 eV)

ion formed: atom; proton affinity (eV)
- CC(=[OH+])C(=O)C=O: O; 8.108
- CC(=O)C(=O)C=[OH+]: O; 7.684
- CC(=O)C(=[OH+])C=O: O; 7.623